## Bond dissociation enthalpies (calculated, isolated molecules, 298.15 K, machine-learned potential, ±0.4 kcal/mol)

### CCCC1CCC1

| bond | radicals formed | bond dissociation enthalpy (kcal/mol) |
| --- | --- | --- |
| C-C | methyl radical ([CH3]) + [CH2]CC1CCC1 | 89.4 |
| C-C | ethyl radical ([CH2]C) + [CH2]C1CCC1 | 87.7 |
| C-C | [CH2]CC + [CH]1CCC1 | 90.1 |
| C-H | [CH2]CCC1CCC1 + hydrogen atom ([H]) | 101.3 |
| C-H | C[CH]CC1CCC1 + hydrogen atom ([H]) | 98.7 |
| C-H | CC[CH]C1CCC1 + hydrogen atom ([H]) | 98.5 |
| C-H | CCC[C]1CCC1 + hydrogen atom ([H]) | 98.4 |
| C-H | CCCC1[CH]CC1 + hydrogen atom ([H]) | 100.3 |
| C-H | CCCC1C[CH]C1 + hydrogen atom ([H]) | 100.0 |

### CCCC=O

| bond | radicals formed | bond dissociation enthalpy (kcal/mol) |
| --- | --- | --- |
| C-C | methyl radical ([CH3]) + [CH2]CC=O | 89.4 |
| C-C | ethyl radical ([CH2]C) + [CH2]C=O | 82.2 |
| C-C | [CH2]CC + formyl radical ([CH]=O) | 83.7 |
| C-H | [CH2]CCC=O + hydrogen atom ([H]) | 101.5 |
| C-H | C[CH]CC=O + hydrogen atom ([H]) | 98.8 |
| C-H | CC[CH]C=O + hydrogen atom ([H]) | 90.7 |
| C-H | CCC[C]=O + hydrogen atom ([H]) | 89.1 |